# Computed enthalpies of homolysis of CPCC(C)=O (gas phase, 298.15 K, machine-learned potential, ±0.4 kcal/mol)

bond: radicals formed; enthalpy of homolysis (kcal/mol)
- C-P: C[PH] + [CH2]C(C)=O; 67.9
- C-P: [CH3] + CC(=O)C[PH]; 74.4
- C-C: [CH2]PC + C[C]=O; 80.4
- P-H: C[P]CC(C)=O + [H]; 80.4
- C-C: CPC[C]=O + [CH3]; 84.2
- C-H: CP[CH]C(C)=O + [H]; 89.8
- C-H: [CH2]C(=O)CPC + [H]; 96.1
- C-H: [CH2]PCC(C)=O + [H]; 98.3